Calculated geometry (isolated molecules, Å, at the energy minimum)

C#Cc1ncc(Cc2ccccc2)cn1, C13H10N2

Rotational constants (GHz): 1.649, 0.283, 0.276

25
C#Cc1ncc(Cc2ccccc2)cn1
C -0.5952 -1.6901 -1.6047
N -0.1524 -2.5655 0.9287
C -1.6630 -4.3419 0.5355
C 0.4683 -1.4799 0.4795
H -1.3370 1.5584 -0.9595
H 2.2766 3.5587 1.7500
C -0.8105 3.0958 0.4386
C 0.7410 1.4550 -0.4279
C -0.5430 1.9996 -0.3700
C 1.7490 2.0275 0.3424
C 0.2942 -0.9807 -0.8099
H -2.7363 -6.1931 1.2817
C -0.9831 -3.1661 0.0647
H -0.8004 -1.3728 -2.6209
H 0.7108 0.4516 -2.3221
H -0.0047 4.5131 1.8378
C 0.2039 3.6616 1.2064
H 2.7490 1.6143 0.3047
N -1.2417 -2.7791 -1.1869
C 1.4837 3.1254 1.1569
H -1.8087 3.5091 0.4711
H 2.0883 0.0578 -1.3128
C -2.2332 -5.3266 0.9315
H 1.1301 -0.9811 1.1785
C 1.0143 0.2490 -1.2935

CO[C@@H]1CC[C@@H](NC(=O)N[C@@H]2CN[C@H](OC)C2)CCN1, C13H26N4O3

Rotational constants (GHz): 0.928, 0.116, 0.109

46
CO[C@@H]1CC[C@@H](NC(=O)N[C@@H]2CN[C@H](OC)C2)CCN1
C 0.0661 -1.2874 -3.2897
H -0.9827 -1.0658 -3.4628
N 0.5395 -0.4179 -2.2261
H 0.1174 2.6003 3.4469
H 0.8414 1.3149 4.3783
H -4.4520 1.9007 5.7499
O -1.2908 -0.8648 -0.9400
H -2.9377 0.5580 1.7907
C 0.7295 0.8858 2.2828
H 0.4339 -1.5239 -5.3921
C -2.2610 1.8585 3.3361
H -3.3254 2.2507 1.5422
H 2.6769 -2.3429 -5.0798
N -1.1863 1.0962 3.9480
H 4.0442 -2.5965 -2.4724
H 1.4963 1.5627 1.8910
C -0.1767 -0.3768 -1.0555
N 0.4630 0.2655 -0.0214
H 4.7790 -2.1515 -4.0321
H -0.8388 -0.3142 1.4322
H -1.6724 1.6172 -0.0704
C -2.5375 1.5720 1.8715
H 1.2031 0.8982 -0.2762
H -1.9779 2.9151 3.4532
C -3.4665 2.1035 5.3413
N 1.6855 -3.0080 -3.3491
C 0.9401 -1.0989 -4.5257
H -0.8537 2.6854 1.0610
C 4.2634 -1.7674 -3.1460
H -0.4055 -3.3698 -3.5995
H -3.2875 3.1833 5.3553
C 2.1656 -1.9399 -4.1999
O 3.0806 -1.0885 -3.5150
C 0.1518 1.5152 3.5565
C -1.3221 1.7005 0.9577
H -1.3345 0.1061 3.7950
H 1.1907 -0.0610 -4.7274
C -0.2867 0.5923 1.1821
H 1.5449 -0.3491 -2.1613
C 0.2768 -2.7720 -2.9883
H 0.0861 -2.9942 -1.9410
O -3.4669 1.6161 4.0142
H 4.9048 -1.0473 -2.6467
H 1.8471 -3.9231 -3.7352
H 1.2394 -0.0488 2.5232
H -2.7046 1.6117 5.9447

CC(C)(C)[C@H]1CC[C@@H](c2ccco2)CC1, C14H22O

Rotational constants (GHz): 1.159, 0.343, 0.335

37
CC(C)(C)[C@H]1CC[C@@H](c2ccco2)CC1
H 2.2832 -0.4402 -1.6601
C -1.4332 -1.7749 -0.2190
C 0.4942 4.2258 0.5277
H 3.2101 1.0965 -0.1002
C -0.0115 -1.1593 -0.2373
H 2.5216 -0.9862 0.8546
C 2.1312 0.9254 -0.0298
C 1.5008 2.2355 0.3129
H -0.9560 -3.0781 -1.8925
H -3.4906 -1.2137 0.1136
C -1.7473 -2.3916 -1.5843
C 0.7311 3.1277 -0.3635
H 2.1894 0.2776 2.0303
H -0.2011 0.2943 1.3476
H -0.0692 -0.5038 -2.3061
C 0.4284 -0.5667 1.1043
C 1.8862 -0.1208 1.0627
H 0.6713 -1.9918 -0.4613
O 1.7555 2.7100 1.5685
H -0.7065 -3.6341 0.6411
H -2.4539 -3.4132 0.7560
H -0.0777 5.1158 0.3360
C 1.6361 0.3935 -1.3746
H -2.5307 0.0660 -0.6211
H -1.8621 -1.6349 -2.3589
C -2.5079 -0.7394 0.1129
H 0.3739 3.0224 -1.3724
H -0.4778 0.7394 -1.1368
H 0.3038 -1.2912 1.9085
H 1.2456 4.4171 2.6213
C 1.1362 3.9167 1.6776
H -2.3523 -0.2989 1.0974
C -1.4939 -2.8987 0.8183
H 1.7497 1.1564 -2.1473
H -1.3880 -2.5248 1.8353
C 0.1911 -0.1025 -1.3269
H -2.6798 -2.9553 -1.5346

CC(C)(C)[C@H]1CC[C@H](c2ccco2)CC1, C14H22O

Rotational constants (GHz): 1.804, 0.257, 0.243

37
CC(C)(C)[C@H]1CC[C@H](c2ccco2)CC1
H 2.4312 0.0394 1.0548
C -0.5150 -3.2492 -1.4328
H 0.4237 1.1890 1.9074
H 2.9712 5.5559 0.3835
C -1.3224 0.3025 -0.0376
C 3.2914 3.8086 1.6301
H 0.3783 -1.3044 1.3911
H -1.7123 0.0996 0.9646
C 0.7082 -1.0761 0.3733
H 4.1533 3.9555 2.2535
H -3.3165 -1.2993 -1.0356
C 0.7577 1.3928 0.8831
H -3.0747 -2.8485 -1.8325
C 1.5908 2.6243 0.9106
C -1.3516 -2.1973 -0.7012
C 1.5665 0.1832 0.4063
C -1.8098 -2.7750 0.6381
C 2.6752 4.5712 0.6981
H -0.9670 -3.1019 1.2464
C -0.5167 -0.9034 -0.5282
C 1.5629 3.7977 0.2272
H -1.1109 -4.1459 -1.6088
H 1.3178 -1.9163 0.0413
H -2.1817 0.4776 -0.6837
H 0.3629 -3.5464 -0.8610
O 2.6477 2.6178 1.7753
H -2.3861 -2.0495 1.2128
H -0.1800 -2.8728 -2.4011
H 1.9485 0.3963 -0.5970
H 0.8400 4.0810 -0.5168
H -2.4492 -3.6423 0.4655
H -2.3079 -1.3981 -2.4832
H -0.1474 -0.6505 -1.5322
C -2.5854 -1.9123 -1.5607
H -0.1480 1.8150 -1.0128
H -1.0711 2.4116 0.3590
C -0.4738 1.5703 0.0032

C#CC[C@@H]1CC[C@@H]([SiH3])C1, C8H14Si

Rotational constants (GHz): 2.347, 0.795, 0.716

23
C#CC[C@@H]1CC[C@@H]([SiH3])C1
Si 2.2974 -1.3612 1.4156
C -1.0673 -0.3162 -0.7379
H -1.1669 0.2325 -2.8248
C 0.0212 2.9366 -1.6046
H 3.4909 -1.2146 0.5560
C 0.8817 -0.3222 0.7819
H 0.5823 3.8319 -1.5018
H 1.1829 0.7304 0.7926
C 0.4377 -0.6826 -0.6503
C -1.4478 0.1930 0.6607
H -1.3354 1.2789 0.6961
H 1.0296 -0.1500 -1.3944
C -0.4178 -0.4433 1.5904
C -0.6250 1.9267 -1.7331
C -1.3857 0.6833 -1.8553
H 2.6641 -0.9810 2.7964
H -1.6407 -1.2199 -0.9518
H 0.5651 -1.7512 -0.8379
H 1.8880 -2.7832 1.4097
H -0.6626 -1.4972 1.7542
H -0.3610 0.0398 2.5653
H -2.4521 0.9171 -1.8474
H -2.4784 -0.0477 0.9206

C#CC[C@@H]1CC[C@H]([SiH3])C1, C8H14Si

Rotational constants (GHz): 2.575, 0.700, 0.582

23
C#CC[C@@H]1CC[C@H]([SiH3])C1
C -0.5842 2.0296 0.9458
H 1.0415 0.6148 -0.7149
H -1.6859 0.2318 0.5598
H -0.8063 -1.8012 -0.8844
H 0.4599 2.3513 0.9773
C -1.3101 2.8442 -0.0276
H 1.4068 -1.9836 1.1308
H -1.0003 2.2073 1.9394
C 0.3860 -1.6585 0.9210
C 0.1586 -1.3775 -0.5923
C 0.0477 0.1524 -0.6892
H 1.5247 -3.5907 -1.5229
H -2.4556 4.0579 -1.5620
Si 1.4798 -2.1214 -1.6818
H -0.4897 -0.4687 2.5593
H -0.4940 0.4858 -1.5729
C 0.0877 -0.3291 1.6459
H 2.7919 -1.5672 -1.2806
H 1.2477 -1.8077 -3.1077
C -1.9201 3.4849 -0.8467
C -0.6376 0.5401 0.6185
H 1.0229 0.1628 1.9244
H -0.2713 -2.4572 1.2608